**Isomers (computed, gas phase, 298.15 K)**

C9H8BrNO4 (±0.7 kcal/mol):

| isomer | relative enthalpy (kcal/mol) |
| --- | --- |
| O=C(O)[C@H](Br)Cc1ccc([N+](=O)[O-])cc1 | 0.0 |
| O=C(Cc1ccc([N+](=O)[O-])cc1)[C@H](O)Br | 15.5 |
| O=C(CBr)[C@H](O)c1ccc([N+](=O)[O-])cc1 | 19.1 |

CH6B2O3 (±0.3 kcal/mol):

| isomer | relative enthalpy (kcal/mol) |
| --- | --- |
| OBCB(O)O | 0.0 |
| OCBB(O)O | 66.6 |

C12H16O (±0.2 kcal/mol):

| isomer | relative enthalpy (kcal/mol) |
| --- | --- |
| CC(C)(C)c1cccc(/C=C\O)c1 | 0.0 |
| CC(C)(C)c1cccc(/C=C/O)c1 | 1.0 |

C12H18NOP (±0.2 kcal/mol):

| isomer | relative enthalpy (kcal/mol) |
| --- | --- |
| C/N=C(\Cc1ccc(OC)cc1)P(C)C | 0.0 |
| C/N=C(/Cc1ccc(OC)cc1)P(C)C | 0.2 |